**Vibrations, calculated (isolated molecules, harmonic)**

**CONc1nc[nH]n1, C3H6N4O**

Vibrational wavenumbers, cm⁻¹: 68, 83, 176, 252, 319, 419, 503, 514, 662, 687, 783, 868, 880, 963, 993, 1018, 1100, 1140, 1185, 1192, 1225, 1292, 1337, 1456, 1467, 1489, 1490, 1516, 1531, 1605, 3037, 3116, 3149, 3273, 3553, 3690
Zero-point energy: 2.977 eV
Entropy at 298.15 K (vibrations below 60 cm^-1 counted as 60): 357.6 J/(mol K)
Rotational constants (GHz): 6.169, 1.382, 1.178

**Cc1c(O)cccc1C(F)F, C8H8F2O**

Vibrational wavenumbers, cm⁻¹: 71, 98, 164, 190, 191, 265, 329, 345, 347, 370, 461, 524, 524, 560, 636, 649, 717, 733, 809, 847, 909, 942, 986, 1054, 1074, 1080, 1114, 1127, 1177, 1206, 1237, 1281, 1328, 1365, 1378, 1423, 1432, 1496, 1504, 1516, 1539, 1643, 1669, 3019, 3072, 3107, 3184, 3185, 3202, 3216, 3842
Zero-point energy: 3.976 eV
Entropy at 298.15 K (vibrations below 60 cm^-1 counted as 60): 407.2 J/(mol K)
Rotational constants (GHz): 1.801, 0.873, 0.660

**CCC/N=C\CCO, C6H13NO**

Vibrational wavenumbers, cm⁻¹: 48, 55, 94, 112, 189, 234, 269, 318, 353, 407, 453, 552, 609, 760, 840, 868, 906, 915, 946, 988, 1021, 1070, 1089, 1124, 1140, 1184, 1209, 1235, 1277, 1323, 1326, 1346, 1389, 1394, 1418, 1419, 1425, 1478, 1500, 1508, 1514, 1518, 1542, 1707, 3014, 3028, 3036, 3038, 3051, 3071, 3076, 3088, 3112, 3112, 3120, 3128, 3817
Zero-point energy: 5.131 eV
Entropy at 298.15 K (vibrations below 60 cm^-1 counted as 60): 408.1 J/(mol K)
Rotational constants (GHz): 3.520, 0.977, 0.911

**COC(=O)CNC(=O)OC, C5H9NO4**

Vibrational wavenumbers, cm⁻¹: 7, 58, 94, 104, 124, 147, 165, 171, 228, 285, 325, 387, 457, 568, 592, 673, 749, 794, 907, 1002, 1029, 1029, 1097, 1187, 1190, 1215, 1220, 1229, 1244, 1252, 1288, 1412, 1474, 1486, 1497, 1498, 1506, 1508, 1513, 1562, 1784, 1801, 3054, 3066, 3070, 3087, 3147, 3154, 3176, 3187, 3644
Zero-point energy: 4.119 eV
Entropy at 298.15 K (vibrations below 60 cm^-1 counted as 60): 445.7 J/(mol K)
Rotational constants (GHz): 5.127, 0.506, 0.464

**C=C/C=C(/C(=O)CCl)c1ccc(F)cc1, C12H10ClFO**

Vibrational wavenumbers, cm⁻¹: 26, 35, 52, 78, 88, 130, 154, 177, 204, 225, 306, 352, 378, 393, 411, 423, 500, 520, 562, 574, 639, 676, 691, 709, 753, 807, 834, 836, 858, 928, 941, 948, 961, 971, 980, 982, 1029, 1035, 1110, 1133, 1177, 1184, 1225, 1266, 1270, 1293, 1303, 1321, 1323, 1380, 1435, 1459, 1471, 1551, 1621, 1635, 1658, 1668, 1740, 3102, 3150, 3163, 3177, 3180, 3182, 3194, 3217, 3217, 3247
Zero-point energy: 5.097 eV
Entropy at 298.15 K (vibrations below 60 cm^-1 counted as 60): 503.4 J/(mol K)
Rotational constants (GHz): 0.604, 0.406, 0.291

**C=C/C=C(\C(=O)CCl)c1ccc(F)cc1, C12H10ClFO**

Vibrational wavenumbers, cm⁻¹: 28, 44, 50, 78, 83, 136, 156, 164, 206, 265, 297, 334, 374, 378, 424, 433, 464, 500, 548, 593, 637, 666, 682, 725, 752, 820, 828, 833, 855, 916, 930, 946, 960, 969, 979, 980, 1024, 1034, 1113, 1132, 1178, 1206, 1220, 1268, 1279, 1289, 1303, 1323, 1325, 1370, 1436, 1459, 1466, 1550, 1623, 1636, 1657, 1673, 1740, 3100, 3140, 3147, 3172, 3178, 3194, 3208, 3217, 3217, 3246
Zero-point energy: 5.093 eV
Entropy at 298.15 K (vibrations below 60 cm^-1 counted as 60): 504.0 J/(mol K)
Rotational constants (GHz): 0.752, 0.331, 0.281